Computed conformers (gas phase, atoms numbered as in the SMILES, hydrogens last, from a machine-learned potential, ±0.1 kcal/mol)

**Cn1nnc([C@@H](CO)C[C@@H](C#CCc2ccnnc2)S(N)(=O)=O)n1**

| conformer | shape | energy above the lowest (kcal/mol) |
| --- | --- | --- |
| 1 | N4-C5-C6-C7 152°; C5-C6-C7-O8 69°; C6-C7-O8-H31 -61°; C5-C6-C9-C10 173°; C6-C9-C10-C11 -18°; hydrogen bond O8-H···N24 2.13 Å; hydrogen bond N21-H···O8 1.93 Å | 0.00 |
| 2 | N4-C5-C6-C7 -8°; C5-C6-C7-O8 179°; C6-C7-O8-H31 70°; C5-C6-C9-C10 -89°; C6-C9-C10-C11 56° | 0.24 |
| 3 | N4-C5-C6-C7 92°; C5-C6-C7-O8 -175°; C6-C7-O8-H31 76°; C5-C6-C9-C10 58°; C6-C9-C10-C11 52° | 1.38 |
| 4 | N4-C5-C6-C7 118°; C5-C6-C7-O8 -176°; C6-C7-O8-H31 54°; C5-C6-C9-C10 111°; C6-C9-C10-C11 -50°; hydrogen bond O8-H···O22 2.08 Å; hydrogen bond N21-H···O8 2.23 Å | 1.85 |
| 5 | N4-C5-C6-C7 -17°; C5-C6-C7-O8 -67°; C6-C7-O8-H31 -68°; C5-C6-C9-C10 -77°; C6-C9-C10-C11 60° | 2.12 |

**Cn1nnc([C@@H](CO)C[C@H](C#CCc2ccnnc2)S(N)(=O)=O)n1**

| conformer | shape | energy above the lowest (kcal/mol) |
| --- | --- | --- |
| 1 | N4-C5-C6-C7 160°; C5-C6-C7-O8 66°; C6-C7-O8-H31 -68°; C5-C6-C9-C10 54°; C6-C9-C10-C11 -100°; hydrogen bond O8-H···N24 2.16 Å | 0.00 |
| 2 | N4-C5-C6-C7 104°; C5-C6-C7-O8 -172°; C6-C7-O8-H31 -178°; C5-C6-C9-C10 96°; C6-C9-C10-C11 -53° | 0.42 |
| 3 | N4-C5-C6-C7 154°; C5-C6-C7-O8 74°; C6-C7-O8-H31 -170°; C5-C6-C9-C10 44°; C6-C9-C10-C11 -85° | 3.05 |
| 4 | N4-C5-C6-C7 160°; C5-C6-C7-O8 67°; C6-C7-O8-H31 -66°; C5-C6-C9-C10 67°; C6-C9-C10-C11 -152°; hydrogen bond O8-H···N24 2.16 Å | 3.24 |
| 5 | N4-C5-C6-C7 163°; C5-C6-C7-O8 67°; C6-C7-O8-H31 -67°; C5-C6-C9-C10 70°; C6-C9-C10-C11 -154°; hydrogen bond O8-H···N24 2.18 Å | 3.68 |

**Cn1nnc([C@@H](O)C[C@@H]2O[C@H](Nc3ccncn3)C[C@@H]2CO)n1**

| conformer | shape | energy above the lowest (kcal/mol) |
| --- | --- | --- |
| 1 | N4-C5-C6-O7 174°; C5-C6-O7-H28 70°; C5-C6-C8-C9 -55°; C6-C8-C9-O10 -58°; O10-C11-N12-C13 75°; hydrogen bond O7-H···O10 2.02 Å; hydrogen bond N12-H···O22 2.27 Å; hydrogen bond O22-H···O10 2.21 Å | 0.00 |
| 2 | N4-C5-C6-O7 -90°; C5-C6-O7-H28 -57°; C5-C6-C8-C9 179°; C6-C8-C9-O10 -164°; O10-C11-N12-C13 81°; hydrogen bond N12-H···O22 2.22 Å; hydrogen bond O22-H···O10 2.21 Å | 2.57 |
| 3 | N4-C5-C6-O7 176°; C5-C6-O7-H28 71°; C5-C6-C8-C9 -54°; C6-C8-C9-O10 -53°; O10-C11-N12-C13 71°; hydrogen bond O7-H···O10 1.99 Å | 3.13 |
| 4 | N4-C5-C6-O7 -176°; C5-C6-O7-H28 -34°; C5-C6-C8-C9 -67°; C6-C8-C9-O10 46°; O10-C11-N12-C13 70° | 3.14 |
| 5 | N4-C5-C6-O7 96°; C5-C6-O7-H28 -59°; C5-C6-C8-C9 65°; C6-C8-C9-O10 -171°; O10-C11-N12-C13 157° | 5.22 |

**Cn1nnc([C@@H](O)C[C@@H]2O[C@H](Nc3ccncn3)C[C@H]2CO)n1**

| conformer | shape | energy above the lowest (kcal/mol) |
| --- | --- | --- |
| 1 | N4-C5-C6-O7 153°; C5-C6-O7-H28 50°; C5-C6-C8-C9 61°; C6-C8-C9-O10 -172°; O10-C11-N12-C13 64°; hydrogen bond O22-H···N4 2.07 Å | 0.00 |
| 2 | N4-C5-C6-O7 165°; C5-C6-O7-H28 37°; C5-C6-C8-C9 172°; C6-C8-C9-O10 -61°; O10-C11-N12-C13 160° | 2.56 |
| 3 | N4-C5-C6-O7 -155°; C5-C6-O7-H28 -48°; C5-C6-C8-C9 169°; C6-C8-C9-O10 -51°; O10-C11-N12-C13 60° | 3.04 |
| 4 | N4-C5-C6-O7 -164°; C5-C6-O7-H28 -36°; C5-C6-C8-C9 172°; C6-C8-C9-O10 -64°; O10-C11-N12-C13 159° | 3.26 |
| 5 | N4-C5-C6-O7 134°; C5-C6-O7-H28 76°; C5-C6-C8-C9 178°; C6-C8-C9-O10 71°; O10-C11-N12-C13 160°; hydrogen bond N12-H···O7 2.00 Å | 3.37 |

**Cn1nnc([C@@H](O)C[C@H]2O[C@@H](Nc3ccncn3)C[C@H]2CO)n1**

| conformer | shape | energy above the lowest (kcal/mol) |
| --- | --- | --- |
| 1 | N4-C5-C6-O7 12°; C5-C6-O7-H28 -25°; C5-C6-C8-C9 -61°; C6-C8-C9-O10 167°; O10-C11-N12-C13 -82°; hydrogen bond O7-H···N4 2.17 Å; hydrogen bond N12-H···O22 2.25 Å; hydrogen bond O22-H···O10 2.12 Å | 0.00 |
| 2 | N4-C5-C6-O7 180°; C5-C6-O7-H28 -12°; C5-C6-C8-C9 -61°; C6-C8-C9-O10 69°; O10-C11-N12-C13 -154°; hydrogen bond O7-H···N23 2.15 Å; hydrogen bond N12-H···N4 2.09 Å | 1.49 |
| 3 | N4-C5-C6-O7 171°; C5-C6-O7-H28 82°; C5-C6-C8-C9 -66°; C6-C8-C9-O10 -26°; O10-C11-N12-C13 -87°; hydrogen bond O7-H···O10 1.89 Å; hydrogen bond N12-H···N23 2.12 Å | 1.75 |
| 4 | N4-C5-C6-O7 21°; C5-C6-O7-H28 -31°; C5-C6-C8-C9 -65°; C6-C8-C9-O10 158°; O10-C11-N12-C13 -156°; hydrogen bond O7-H···N4 2.21 Å | 2.26 |
| 5 | N4-C5-C6-O7 5°; C5-C6-O7-H28 -9°; C5-C6-C8-C9 151°; C6-C8-C9-O10 37°; O10-C11-N12-C13 -104°; hydrogen bond O7-H···N4 2.06 Å; hydrogen bond N12-H···O7 2.03 Å | 2.97 |

**Cn1nnc(CCO)n1**

| conformer | shape | energy above the lowest (kcal/mol) |
| --- | --- | --- |
| 1 | N4-C5-C6-C7 33°; C5-C6-C7-O8 -68°; C6-C7-O8-H17 59°; hydrogen bond O8-H···N4 2.10 Å | 0.00 |
| 2 | N4-C5-C6-C7 148°; C5-C6-C7-O8 67°; C6-C7-O8-H17 -60°; hydrogen bond O8-H···N9 2.15 Å | 0.88 |
| 3 | N4-C5-C6-C7 53°; C5-C6-C7-O8 66°; C6-C7-O8-H17 -169° | 2.68 |
| 4 | N4-C5-C6-C7 83°; C5-C6-C7-O8 180°; C6-C7-O8-H17 178° | 2.76 |
| 5 | N4-C5-C6-C7 77°; C5-C6-C7-O8 -176°; C6-C7-O8-H17 -69° | 2.95 |